Reaction energies (computed, gas phase, 298.15 K, ±2 kJ/mol)

reaction: type; heat of reaction (kJ/mol); Gibbs energy of reaction (kJ/mol); log10 K
COOCCCCN + chlorine, ClCl = NCCCCOOCCl + hydrogen chloride, Cl: chlorination of a saturated carbon; -130; -126; 22.0
COOCCCCN + methane, C = CCCN + CCOOC: exchange of groups with methane; 11; 0; -0.0
COOCCCCO + methane, C = 1-butanol, CCCCO + COOC: exchange of groups with methane; 31; 18; -3.1
COOCCCCO + chlorine, ClCl = COOCC(Cl)CCO + hydrogen chloride, Cl: chlorination of a saturated carbon; -122; -125; 22.0